**Conformers of C=C(/C=C\[C@@H]1CO1)C(F)(F)F, computed (isolated molecules, atoms numbered as in the SMILES, hydrogens last, ±0.4 kJ/mol)**

conformer: shape | ΔE (kJ/mol)
1: C1-C2-C3-C4 40°; C3-C4-C5-C6 -137°; C1-C2-C8-F9 119° | 0.00
2: C1-C2-C3-C4 -45°; C3-C4-C5-C6 -172°; C1-C2-C8-F9 -1° | 1.59
3: C1-C2-C3-C4 -176°; C3-C4-C5-C6 -139°; C1-C2-C8-F9 -7° | 6.98
4: C1-C2-C3-C4 -39°; C3-C4-C5-C6 -57°; C1-C2-C8-F9 -122° | 7.16
5: C1-C2-C3-C4 38°; C3-C4-C5-C6 92°; C1-C2-C8-F9 119° | 10.65